# Conformers (computed, isolated molecules, atoms numbered as in the SMILES, hydrogens last, ±0.4 kJ/mol)

## NCCO/N=C\N(O)[C@H](CN)Nc1noc(S(=O)(=O)CO)n1

conformer: shape | energy above the lowest (kJ/mol)
1: H23-N1-C2-C3 -63°; N1-C2-C3-O4 -53°; C2-C3-O4-N5 -74°; C3-O4-N5-C6 128°; N5-C6-N7-O8 12°; hydrogen bond O8-H···N1 1.79 Å; hydrogen bond O21-H···O8 2.01 Å | 0.0
2: H23-N1-C2-C3 -74°; N1-C2-C3-O4 -59°; C2-C3-O4-N5 170°; C3-O4-N5-C6 -152°; N5-C6-N7-O8 50°; hydrogen bond O8-H···N1 2.26 Å; hydrogen bond O8-H···O4 1.95 Å; hydrogen bond N11-H···O8 2.23 Å | 20.4
3: H23-N1-C2-C3 169°; N1-C2-C3-O4 -65°; C2-C3-O4-N5 -68°; C3-O4-N5-C6 -169°; N5-C6-N7-O8 -36°; hydrogen bond O8-H···O4 1.77 Å | 26.4
4: H23-N1-C2-C3 63°; N1-C2-C3-O4 64°; C2-C3-O4-N5 -170°; C3-O4-N5-C6 -174°; N5-C6-N7-O8 50°; hydrogen bond O8-H···O4 1.82 Å | 32.6
5: H23-N1-C2-C3 -59°; N1-C2-C3-O4 180°; C2-C3-O4-N5 -177°; C3-O4-N5-C6 179°; N5-C6-N7-O8 44°; hydrogen bond O8-H···O4 1.80 Å | 36.9

## Cc1ccc(C[C@H](N)OCN)cc1NN

1: C4-C5-C6-C7 -99°; C5-C6-C7-N8 56°; C6-C7-N8-H24 -59°; C6-C7-O9-C10 -75°; C7-O9-C10-N11 -164° | 0.0
2: C4-C5-C6-C7 -102°; C5-C6-C7-N8 56°; C6-C7-N8-H24 -176°; C6-C7-O9-C10 -109°; C7-O9-C10-N11 74° | 3.4
3: C4-C5-C6-C7 -95°; C5-C6-C7-N8 -172°; C6-C7-N8-H24 -55°; C6-C7-O9-C10 -149°; C7-O9-C10-N11 80° | 8.5
4: C4-C5-C6-C7 -121°; C5-C6-C7-N8 180°; C6-C7-N8-H24 -57°; C6-C7-O9-C10 58°; C7-O9-C10-N11 176° | 8.8
5: C4-C5-C6-C7 -103°; C5-C6-C7-N8 53°; C6-C7-N8-H24 -41°; C6-C7-O9-C10 -174°; C7-O9-C10-N11 -92° | 11.4

## NC[C@H]1CN(C(F)F)[C@H](C[C@H](N)O)C[C@]1(F)C#CC1CCCC1

1: H24-N1-C2-C3 -64°; N1-C2-C3-C4 67°; C4-N5-C6-F7 61°; N5-C9-C10-C11 50°; C9-C10-C11-N12 167°; C2 on C3 equatorial; C6 on N5 axial; C10 on C9 equatorial; F16 on C15 axial; C17 on C15 equatorial | 0.0
2: H24-N1-C2-C3 -169°; N1-C2-C3-C4 65°; C4-N5-C6-F7 85°; N5-C9-C10-C11 -174°; C9-C10-C11-N12 -54°; C2 on C3 equatorial; C6 on N5 equatorial; C10 on C9 equatorial; F16 on C15 axial; C17 on C15 equatorial | 3.1
3: H24-N1-C2-C3 55°; N1-C2-C3-C4 66°; C4-N5-C6-F7 60°; N5-C9-C10-C11 -63°; C9-C10-C11-N12 56°; C2 on C3 equatorial; C6 on N5 equatorial; C10 on C9 equatorial; F16 on C15 axial; C17 on C15 equatorial | 5.2
4: H24-N1-C2-C3 -77°; N1-C2-C3-C4 66°; C4-N5-C6-F7 -56°; N5-C9-C10-C11 -63°; C9-C10-C11-N12 56°; C2 on C3 equatorial; C6 on N5 equatorial; C10 on C9 equatorial; F16 on C15 axial; C17 on C15 equatorial | 5.5
5: H24-N1-C2-C3 55°; N1-C2-C3-C4 66°; C4-N5-C6-F7 85°; N5-C9-C10-C11 -175°; C9-C10-C11-N12 -54°; C2 on C3 equatorial; C6 on N5 equatorial; C10 on C9 equatorial; F16 on C15 axial; C17 on C15 equatorial | 6.5

## NC[C@H]1CN(C(F)F)[C@H](C[C@@H](N)O)C[C@]1(F)C#CC1CCCC1

1: H24-N1-C2-C3 -167°; N1-C2-C3-C4 68°; C4-N5-C6-F7 152°; N5-C9-C10-C11 66°; C9-C10-C11-N12 72°; C2 on C3 equatorial; C6 on N5 axial; C10 on C9 equatorial; F16 on C15 axial; C17 on C15 equatorial | 0.0
2: H24-N1-C2-C3 -78°; N1-C2-C3-C4 65°; C4-N5-C6-F7 -64°; N5-C9-C10-C11 67°; C9-C10-C11-N12 -65°; C2 on C3 equatorial; C6 on N5 axial; C10 on C9 equatorial; F16 on C15 axial; C17 on C15 equatorial | 5.5
3: H24-N1-C2-C3 68°; N1-C2-C3-C4 155°; C4-N5-C6-F7 62°; N5-C9-C10-C11 -62°; C9-C10-C11-N12 -84°; C2 on C3 equatorial; C6 on N5 equatorial; C10 on C9 equatorial; F16 on C15 axial; C17 on C15 equatorial; hydrogen bond O13-H···N5 2.09 Å | 11.8
4: H24-N1-C2-C3 67°; N1-C2-C3-C4 149°; C4-N5-C6-F7 -162°; N5-C9-C10-C11 62°; C9-C10-C11-N12 169°; C2 on C3 axial; C6 on N5 axial; C10 on C9 axial; F16 on C15 equatorial; C17 on C15 axial; hydrogen bond O13-H···N5 2.02 Å | 15.2
5: H24-N1-C2-C3 -85°; N1-C2-C3-C4 61°; C4-N5-C6-F7 151°; N5-C9-C10-C11 162°; C9-C10-C11-N12 76°; C2 on C3 equatorial; C6 on N5 axial; C10 on C9 equatorial; F16 on C15 axial; C17 on C15 equatorial | 15.3

## COC[C@H]([SiH3])C#N

1: C1-O2-C3-C4 179°; O2-C3-C4-Si5 -50° | 0.0
2: C1-O2-C3-C4 179°; O2-C3-C4-Si5 47° | 1.6
3: C1-O2-C3-C4 -175°; O2-C3-C4-Si5 -171° | 3.9
4: C1-O2-C3-C4 -75°; O2-C3-C4-Si5 -45° | 4.4
5: C1-O2-C3-C4 -75°; O2-C3-C4-Si5 -158° | 7.5

16
COC[C@H]([SiH3])C#N conformer 1, 0.0 kJ/mol
C -1.100 -2.058 0.909
O -0.158 -1.019 0.738
C -0.141 -0.543 -0.585
C 0.883 0.590 -0.627
Si 0.574 1.825 0.789
C 0.831 1.268 -1.914
N 0.754 1.820 -2.928
H -2.108 -1.716 0.660
H -0.851 -2.917 0.280
H -1.066 -2.353 1.953
H 0.129 -1.344 -1.282
H -1.128 -0.161 -0.870
H 1.885 0.175 -0.499
H 1.065 1.274 2.059
H 1.303 3.065 0.470
H -0.874 2.093 0.851

16
COC[C@H]([SiH3])C#N conformer 2, 1.6 kJ/mol
C 1.348 0.634 1.916
O 0.333 0.428 0.957
C 0.652 -0.615 0.069
C -0.520 -0.771 -0.894
Si -1.058 0.924 -1.576
C -1.653 -1.440 -0.267
N -2.565 -1.955 0.226
H 1.495 -0.262 2.525
H 2.294 0.897 1.435
H 1.027 1.452 2.552
H 1.553 -0.365 -0.503
H 0.839 -1.543 0.619
H -0.202 -1.381 -1.742
H 0.169 1.647 -1.959
H -1.879 0.677 -2.775
H -1.835 1.674 -0.584

16
COC[C@H]([SiH3])C#N conformer 3, 3.9 kJ/mol
C 1.311 2.340 -0.492
O 0.722 1.133 -0.926
C 0.057 0.476 0.121
C -0.441 -0.868 -0.393
Si -1.581 -1.725 0.858
C 0.670 -1.754 -0.718
N 1.536 -2.494 -0.922
H 2.060 2.153 0.282
H 0.557 3.027 -0.097
H 1.790 2.791 -1.354
H -0.795 1.075 0.466
H 0.732 0.325 0.971
H -1.017 -0.696 -1.305
H -2.001 -3.026 0.315
H -2.750 -0.852 1.070
H -0.851 -1.903 2.125

16
COC[C@H]([SiH3])C#N conformer 4, 4.4 kJ/mol
C -0.091 -0.168 2.190
O -0.792 0.562 1.203
C -1.116 -0.211 0.073
C 0.120 -0.469 -0.811
Si 1.114 1.137 -1.038
C -0.297 -1.001 -2.099
N -0.655 -1.391 -3.128
H 0.906 -0.460 1.852
H -0.648 -1.064 2.477
H 0.011 0.484 3.052
H -1.845 0.364 -0.494
H -1.576 -1.158 0.372
H 0.773 -1.210 -0.345
H 2.073 0.928 -2.136
H 1.844 1.435 0.205
H 0.178 2.222 -1.374

## CC(C)(C)c1nc2ccc(C(=O)O)cc2[nH]1

1: C1-C2-C5-N6 -120°; C9-C10-C11-O12 180°; C10-C11-O13-H28 -180° | 0.0
2: C1-C2-C5-N6 162°; C9-C10-C11-O12 -1°; C10-C11-O13-H28 -180° | 0.1
3: C1-C2-C5-N6 3°; C9-C10-C11-O12 -160°; C10-C11-O13-H28 7° | 23.4
4: C1-C2-C5-N6 -115°; C9-C10-C11-O12 23°; C10-C11-O13-H28 10° | 28.2